Relaxed molecules, calculated positions (Å). Atoms in the order of the SMILES, hydrogens last

| atom | x (Å) | y (Å) | z (Å) |
| --- | --- | --- | --- |
| C1 | -0.216 | -2.478 | -0.387 |
| C2 | 1.129 | -2.003 | 0.146 |
| C3 | 1.290 | -2.372 | 1.616 |
| C4 | 1.307 | -0.495 | 0.000 |
| N5 | 1.142 | 0.003 | -1.368 |
| C6 | 2.093 | -0.590 | -2.293 |
| C7 | 1.094 | 1.400 | -1.477 |
| C8 | 0.267 | 2.265 | -0.859 |
| C9 | -0.890 | 1.995 | 0.000 |
| C10 | -1.285 | 2.948 | 0.944 |
| C11 | -2.396 | 2.750 | 1.753 |
| C12 | -3.123 | 1.584 | 1.599 |
| F13 | -4.200 | 1.380 | 2.378 |
| C14 | -2.781 | 0.623 | 0.664 |
| C15 | -1.663 | 0.836 | -0.133 |
| H16 | -1.029 | -2.046 | 0.200 |
| H17 | -0.359 | -2.184 | -1.426 |
| H18 | -0.294 | -3.562 | -0.319 |
| H19 | 1.923 | -2.507 | -0.411 |
| H20 | 0.511 | -1.899 | 2.217 |
| H21 | 1.211 | -3.450 | 1.756 |
| H22 | 2.256 | -2.050 | 2.004 |
| H23 | 0.579 | 0.005 | 0.636 |
| H24 | 2.306 | -0.218 | 0.371 |
| H25 | 1.909 | -1.657 | -2.387 |
| H26 | 1.966 | -0.143 | -3.276 |
| H27 | 3.132 | -0.443 | -1.970 |
| H28 | 1.828 | 1.824 | -2.156 |
| H29 | 0.472 | 3.311 | -1.048 |
| H30 | -0.709 | 3.858 | 1.047 |
| H31 | -2.702 | 3.480 | 2.488 |
| H32 | -3.386 | -0.266 | 0.563 |
| H33 | -1.385 | 0.101 | -0.874 |

Bonds of each atom but hydrogen, with their lengths:
C1: C2 1.523, H16 1.092, H17 1.089, H18 1.089
C2: C1 1.523, C3 1.524, C4 1.525, H19 1.093
C3: C2 1.524, H20 1.092, H21 1.090, H22 1.090
C4: C2 1.525, N5 1.465, H23 1.088, H24 1.101
N5: C4 1.465, C6 1.453, C7 1.402
C6: N5 1.453, H25 1.087, H26 1.087, H27 1.098
C7: N5 1.402, C8 1.347, H28 1.086
C8: C7 1.347, C9 1.466, H29 1.083
C9: C8 1.466, C10 1.398, C15 1.399
C10: C9 1.398, C11 1.389, H30 1.082
C11: C10 1.389, C12 1.383, H31 1.080
C12: C11 1.383, F13 1.345, C14 1.384
F13: C12 1.345
C14: C12 1.384, C15 1.389, H32 1.080
C15: C9 1.399, C14 1.389, H33 1.080

Double bond: C7=C8
Aromatic bonds: C9:C10, C9:C15, C10:C11, C11:C12, C12:C14, C14:C15

SMILES: CC(C)CN(C)/C=C\c1ccc(F)cc1


| atom | x (Å) | y (Å) | z (Å) |
| --- | --- | --- | --- |
| C1 | -1.814 | -0.266 | 2.945 |
| C2 | -1.122 | -0.141 | 1.618 |
| C3 | -0.862 | -1.266 | 0.837 |
| C4 | -0.249 | -1.149 | -0.405 |
| C5 | 0.122 | 0.098 | -0.904 |
| C6 | 0.832 | 0.222 | -2.224 |
| C7 | 2.334 | 0.139 | -2.019 |
| Cl8 | 3.206 | 0.289 | -3.573 |
| C9 | -0.133 | 1.224 | -0.122 |
| C10 | -0.746 | 1.105 | 1.119 |
| H11 | -1.512 | 0.531 | 3.623 |
| H12 | -2.896 | -0.206 | 2.826 |
| H13 | -1.587 | -1.221 | 3.418 |
| H14 | -1.144 | -2.246 | 1.203 |
| H15 | -0.061 | -2.036 | -0.997 |
| H16 | 0.521 | -0.574 | -2.901 |
| H17 | 0.591 | 1.173 | -2.700 |
| H18 | 2.690 | 0.942 | -1.379 |
| H19 | 2.622 | -0.814 | -1.585 |
| H20 | 0.144 | 2.203 | -0.490 |
| H21 | -0.936 | 1.992 | 1.709 |

Bonds of each atom but hydrogen, with their lengths:
C1: C2 1.502, H11 1.089, H12 1.090, H13 1.090
C2: C1 1.502, C3 1.394, C10 1.394
C3: C2 1.394, C4 1.390, H14 1.083
C4: C3 1.390, C5 1.393, H15 1.083
C5: C4 1.393, C6 1.504, C9 1.394
C6: C5 1.504, C7 1.518, H16 1.090, H17 1.090
C7: C6 1.518, Cl8 1.788, H18 1.087, H19 1.086
Cl8: C7 1.788
C9: C5 1.394, C10 1.389, H20 1.082
C10: C2 1.394, C9 1.389, H21 1.082

Aromatic bonds: C2:C3, C2:C10, C3:C4, C4:C5, C5:C9, C9:C10

SMILES: Cc1ccc(CCCl)cc1


| atom | x (Å) | y (Å) | z (Å) |
| --- | --- | --- | --- |
| C1 | -0.088 | -0.786 | -2.108 |
| C2 | -0.829 | -0.319 | -1.102 |
| C3 | -0.747 | -0.805 | 0.313 |
| C4 | -0.349 | 0.277 | 1.320 |
| C5 | 1.062 | 0.809 | 1.123 |
| O6 | 1.191 | 1.658 | -0.006 |
| H7 | 0.635 | -1.576 | -1.950 |
| H8 | -0.191 | -0.401 | -3.112 |
| H9 | -1.543 | 0.475 | -1.296 |
| H10 | -0.036 | -1.633 | 0.368 |
| H11 | -1.723 | -1.204 | 0.600 |
| H12 | -1.047 | 1.115 | 1.270 |
| H13 | -0.420 | -0.144 | 2.326 |
| H14 | 1.351 | 1.416 | 1.979 |
| H15 | 1.767 | -0.028 | 1.060 |
| H16 | 0.968 | 1.145 | -0.785 |

Bonds of each atom but hydrogen, with their lengths:
C1: C2 1.334, H7 1.082, H8 1.080
C2: C1 1.334, C3 1.498, H9 1.085
C3: C2 1.498, C4 1.531, H10 1.093, H11 1.093
C4: C3 1.531, C5 1.521, H12 1.092, H13 1.093
C5: C4 1.521, O6 1.418, H14 1.088, H15 1.096
O6: C5 1.418, H16 0.959

Double bond: C1=C2

SMILES: C=CCCCO